# Calculated bond strengths (gas phase, 298.15 K, from a machine-learned potential, ±0.02 eV)

## CP(C)(=O)C[N+](=O)[O-]

bond: radicals formed | bond dissociation enthalpy (eV)
C-P: [CH3] + C[P](=O)C[N+](=O)[O-] | 3.845
C-P: C[P](C)=O + [CH2][N+](=O)[O-] | 3.588
C-H: [CH2]P(C)(=O)C[N+](=O)[O-] + [H] | 4.483
C-H: CP(C)(=O)[CH][N+](=O)[O-] + [H] | 4.327
C-N: [CH2]P(C)(C)=O + O=[N+][O-] | 2.542

## CP(C)CS(C)(=O)=O

C-P: [CH3] + C[P]CS(C)(=O)=O | 3.232
C-P: C[P]C + [CH2]S(C)(=O)=O | 3.352
C-S: [CH2]P(C)C + C[S](=O)=O | 2.955
C-S: CP(C)C[S](=O)=O + [CH3] | 3.025
C-H: [CH2]P(C)CS(C)(=O)=O + [H] | 4.279
C-H: CP(C)[CH]S(C)(=O)=O + [H] | 4.115
C-H: [CH2]S(=O)(=O)CP(C)C + [H] | 4.552

## CSC1CCCN1C

C-S: [CH3] + CN1CCCC1[S] | 3.201
C-S: C[S] + CN1[CH]CCC1 | 2.881
C-N: CSC1CCC[N]1 + [CH3] | 3.355
C-H: [CH2]SC1CCCN1C + [H] | 4.070
C-H: CS[C]1CCCN1C + [H] | 3.800
C-H: CSC1[CH]CCN1C + [H] | 4.183
C-H: CSC1C[CH]CN1C + [H] | 4.244
C-H: CSC1CC[CH]N1C + [H] | 4.020
C-H: [CH2]N1CCCC1SC + [H] | 4.007

## Cc1ccc(F)s1

C-C: [CH3] + Fc1cc[c]s1 | 4.709
C-F: Cc1cc[c]s1 + [F] | 5.378
C-H: [CH2]c1ccc(F)s1 + [H] | 3.758
C-H: Cc1[c]cc(F)s1 + [H] | 4.998
C-H: Cc1c[c]c(F)s1 + [H] | 5.099

## C=CNC(C=C)SC

C-N: [CH]=C + C=CC([NH])SC | 4.310
C-N: C=C[NH] + C=C[CH]SC | 2.348
C-C: C=CN[CH]SC + [CH]=C | 3.863
C-S: C=C[CH]NC=C + C[S] | 2.244
C-S: C=CNC([S])C=C + [CH3] | 3.217
C-H: [CH]=CNC(C=C)SC + [H] | 4.913
C-H: C=[C]NC(C=C)SC + [H] | 4.617
N-H: C=C[N]C(C=C)SC + [H] | 3.738
C-H: C=CN[C](C=C)SC + [H] | 3.438
C-H: C=[C]C(NC=C)SC + [H] | 4.742
C-H: [CH]=CC(NC=C)SC + [H] | 4.857
C-H: [CH2]SC(C=C)NC=C + [H] | 4.118

## ON=Cc1cncnn1

N-O: [OH] + [N]=Cc1cncnn1 | 2.777
C-C: [CH]=NO + [c]1cncnn1 | 4.728
O-H: [O]N=Cc1cncnn1 + [H] | 3.648
C-H: ON=[C]c1cncnn1 + [H] | 4.654
C-H: ON=Cc1[c]ncnn1 + [H] | 4.607
C-H: ON=Cc1cn[c]nn1 + [H] | 4.807

## CC(=O)OBCN(C)C

C-C: [CH3] + CN(C)CBO[C]=O | 3.996
C-O: C[C]=O + CN(C)CB[O] | 3.310
B-O: CC([O])=O + [BH]CN(C)C | 5.877
C-B: [BH]OC(C)=O + [CH2]N(C)C | 4.100
C-N: [CH2]BOC(C)=O + C[N]C | 3.074
C-N: C[N]CBOC(C)=O + [CH3] | 3.382
C-H: [CH2]C(=O)OBCN(C)C + [H] | 4.265
B-H: CC(=O)O[B]CN(C)C + [H] | 4.595
C-H: CC(=O)OB[CH]N(C)C + [H] | 3.199
C-H: [CH2]N(C)CBOC(C)=O + [H] | 4.032

## O=C1CCCC1Br

C-Br: O=C1[CH]CCC1 + [Br] | 2.645
C-H: O=C1[CH]CCC1Br + [H] | 3.957
C-H: O=C1C[CH]CC1Br + [H] | 4.293
C-H: O=C1CC[CH]C1Br + [H] | 4.111
C-H: O=C1CCC[C]1Br + [H] | 3.846